Conformers, computed (isolated molecules, atoms numbered as in the SMILES, hydrogens last, ±0.4 kJ/mol):

CP(C)c1ccc([C@@H](O)[C@@]2([N+](=O)[O-])CC[C@@H]3CC[C@H]3C2)cc1O

conformer: shape | energy above the lowest (kJ/mol)
1: C1-P2-C4-C5 51°; C6-C7-C8-O9 -41°; C7-C8-O9-H33 81°; C7-C8-C10-N11 -58°; C8-C10-N11-O12 115°; C8 on C10 equatorial; N11 on C10 axial; C17 on C16 equatorial; C18 on C19 equatorial; hydrogen bond O9-H···O13 2.01 Å | 0.00
2: C1-P2-C4-C5 -53°; C6-C7-C8-O9 151°; C7-C8-O9-H33 -50°; C7-C8-C10-N11 58°; C8-C10-N11-O12 68°; C8 on C10 equatorial; N11 on C10 axial; C17 on C16 equatorial; C18 on C19 equatorial | 1.76
3: C1-P2-C4-C5 -52°; C6-C7-C8-O9 148°; C7-C8-O9-H33 -64°; C7-C8-C10-N11 176°; C8-C10-N11-O12 117°; C8 on C10 equatorial; N11 on C10 axial; C17 on C16 equatorial; C18 on C19 equatorial | 2.05

CP(C)c1ccc([C@@H](O)[C@@]2([N+](=O)[O-])CC[C@H]3CC[C@@H]3C2)cc1O

1: C1-P2-C4-C5 50°; C6-C7-C8-O9 -37°; C7-C8-O9-H33 -164°; C7-C8-C10-N11 175°; C8-C10-N11-O12 -3°; C8 on C10 axial; N11 on C10 equatorial; C17 on C16 equatorial; C18 on C19 equatorial; hydrogen bond O9-H···O12 2.04 Å | 0.00
2: C1-P2-C4-C5 48°; C6-C7-C8-O9 -39°; C7-C8-O9-H33 -40°; C7-C8-C10-N11 -49°; C8-C10-N11-O12 -79°; C8 on C10 axial; N11 on C10 equatorial; C17 on C16 equatorial; C18 on C19 equatorial | 2.97
3: C1-P2-C4-C5 -51°; C6-C7-C8-O9 -41°; C7-C8-O9-H33 83°; C7-C8-C10-N11 -57°; C8-C10-N11-O12 111°; hydrogen bond O9-H···O13 2.01 Å | 2.98
4: C1-P2-C4-C5 -49°; C6-C7-C8-O9 143°; C7-C8-O9-H33 -40°; C7-C8-C10-N11 -45°; C8-C10-N11-O12 100°; C8 on C10 axial; N11 on C10 equatorial; C17 on C16 equatorial; C18 on C19 equatorial | 5.45

CS(=O)(=O)CC(=O)[C@@H](O)c1ccc([N+](=O)[O-])cc1

1: C1-S2-C5-C6 73°; S2-C5-C6-O7 -85°; C5-C6-C8-O9 -25°; C6-C8-O9-H25 -55°; C6-C8-C10-C11 -110°; hydrogen bond O9-H···O4 1.94 Å | 0.00
2: C1-S2-C5-C6 -65°; S2-C5-C6-O7 97°; C5-C6-C8-O9 -176°; C6-C8-O9-H25 -8°; C6-C8-C10-C11 -85°; hydrogen bond O9-H···O7 1.99 Å | 5.25
3: C1-S2-C5-C6 -69°; S2-C5-C6-O7 89°; C5-C6-C8-O9 180°; C6-C8-O9-H25 -6°; C6-C8-C10-C11 96°; hydrogen bond O9-H···O7 1.99 Å | 5.44
4: C1-S2-C5-C6 -70°; S2-C5-C6-O7 88°; C5-C6-C8-O9 18°; C6-C8-O9-H25 59°; C6-C8-C10-C11 110°; hydrogen bond O9-H···O3 1.99 Å | 8.95

CC(=O)c1cscc1S(C)(=O)=O

1: C1-C2-C4-C5 29°; C7-C8-S9-C10 112° | 0.00
2: C1-C2-C4-C5 -38°; C7-C8-S9-C10 -110° | 0.18
3: C1-C2-C4-C5 -148°; C7-C8-S9-C10 101° | 12.17
4: C1-C2-C4-C5 164°; C7-C8-S9-C10 6° | 17.34
5: C1-C2-C4-C5 4°; C7-C8-S9-C10 -3° | 27.98

C=C[C@@H](O)[C@H](O)Cc1ccncc1

1: C1-C2-C3-O4 119°; C2-C3-O4-H18 -61°; C2-C3-C5-O6 -174°; C3-C5-O6-H20 43°; C3-C5-C7-C8 54°; hydrogen bond O6-H···O4 2.12 Å | 0.00
2: C1-C2-C3-O4 116°; C2-C3-O4-H18 -45°; C2-C3-C5-O6 -62°; C3-C5-O6-H20 -50°; C3-C5-C7-C8 -62°; hydrogen bond O6-H···O4 2.24 Å | 1.94
3: C1-C2-C3-O4 127°; C2-C3-O4-H18 166°; C2-C3-C5-O6 -174°; C3-C5-O6-H20 174°; C3-C5-C7-C8 177°; hydrogen bond O4-H···O6 2.13 Å | 2.65
4: C1-C2-C3-O4 -15°; C2-C3-O4-H18 -66°; C2-C3-C5-O6 -179°; C3-C5-O6-H20 46°; C3-C5-C7-C8 51°; hydrogen bond O6-H···O4 2.17 Å | 2.86
5: C1-C2-C3-O4 -11°; C2-C3-O4-H18 168°; C2-C3-C5-O6 -178°; C3-C5-O6-H20 173°; C3-C5-C7-C8 177°; hydrogen bond O4-H···O6 2.15 Å | 3.10

O=CCSCC(F)F

1: O1-C2-C3-S4 -104°; C2-C3-S4-C5 70°; C3-S4-C5-C6 85°; S4-C5-C6-F7 -68° | 0.00
2: O1-C2-C3-S4 101°; C2-C3-S4-C5 -69°; C3-S4-C5-C6 -88°; S4-C5-C6-F7 58° | 2.82
3: O1-C2-C3-S4 -103°; C2-C3-S4-C5 68°; C3-S4-C5-C6 83°; S4-C5-C6-F7 66° | 3.15
4: O1-C2-C3-S4 120°; C2-C3-S4-C5 -63°; C3-S4-C5-C6 107°; S4-C5-C6-F7 175° | 7.64
5: O1-C2-C3-S4 -2°; C2-C3-S4-C5 86°; C3-S4-C5-C6 -60°; S4-C5-C6-F7 -165° | 7.73